Proton affinities, calculated (gas phase, 298.15 K, ±0.5 kcal/mol)

CS(=O)(=O)CC=Cc1ccccc1:

| ion formed | atom | proton affinity (kcal/mol) |
| --- | --- | --- |
| CS(=O)(=[OH+])CC=Cc1ccccc1 | O | 198.4 |

CS(=O)(=O)OC=CCO:

| ion formed | atom | proton affinity (kcal/mol) |
| --- | --- | --- |
| CS(=O)(=O)OC=CC[OH2+] | O | 202.2 |

CS(=O)(=O)OC=CCS:

| ion formed | atom | proton affinity (kcal/mol) |
| --- | --- | --- |
| CS(=O)(=[OH+])OC=CCS | O | 197.0 |
| CS(=O)(=O)OC=CC[SH2+] | S | 190.0 |
| CS(=O)(=O)[OH+]C=CCS | O | 185.7 |

CS(=O)CC=CCl:

| ion formed | atom | proton affinity (kcal/mol) |
| --- | --- | --- |
| CS(=[OH+])CC=CCl | O | 211.8 |

CSC=CCBr:

| ion formed | atom | proton affinity (kcal/mol) |
| --- | --- | --- |
| C[SH+]C=CCBr | S | 195.9 |

CSC=CCC(C)(C)C:

| ion formed | atom | proton affinity (kcal/mol) |
| --- | --- | --- |
| C[SH+]C=CCC(C)(C)C | S | 202.3 |

CSC=CCC(F)(F)F:

| ion formed | atom | proton affinity (kcal/mol) |
| --- | --- | --- |
| C[SH+]C=CCC(F)(F)F | S | 194.5 |

CSC=CCC1CC1:

| ion formed | atom | proton affinity (kcal/mol) |
| --- | --- | --- |
| C[SH+]C=CCC1CC1 | S | 203.7 |